## Vibrations of C[Si](C)(C)[C@H]1NCC[C@H]2NCN[C@@H](S(C)(=O)=O)[C@@]2(O)N1, C11H26N4O3SSi (calculated, gas phase, harmonic)

Frequencies (harmonic, cm-1): 38, 47, 57, 79, 104, 121, 126, 142, 147, 160, 167, 172, 180, 192, 197, 209, 225, 232, 240, 250, 279, 296, 309, 316, 332, 363, 380, 419, 451, 463, 474, 518, 531, 544, 582, 603, 632, 648, 662, 677, 693, 700, 706, 721, 744, 754, 768, 814, 835, 856, 862, 867, 874, 895, 917, 928, 946, 964, 971, 985, 991, 1025, 1060, 1077, 1100, 1113, 1126, 1150, 1161, 1172, 1182, 1198, 1213, 1249, 1260, 1282, 1287, 1290, 1295, 1298, 1300, 1326, 1337, 1346, 1351, 1366, 1375, 1389, 1396, 1404, 1428, 1443, 1456, 1458, 1460, 1467, 1470, 1475, 1476, 1478, 1494, 1497, 1506, 1510, 1515, 1525, 2960, 2981, 2983, 2997, 3020, 3024, 3026, 3030, 3063, 3064, 3065, 3103, 3108, 3108, 3110, 3110, 3111, 3115, 3119, 3165, 3202, 3483, 3486, 3488, 3538, 3709
Zero-point energy: 246.3 kcal/mol
Entropy at 298.15 K (vibrations below 60 cm^-1 counted as 60): 647.1 J/(mol K)
Rotational constants (GHz): 0.393, 0.252, 0.192